**Proton affinities, computed (gas phase, 298.15 K, from a machine-learned potential, ±0.6 kcal/mol)**

**COC(=O)c1ccc2ccc(C(N)=O)nc2c1**

| ion formed | atom | proton affinity (kcal/mol) |
| --- | --- | --- |
| COC(=O)c1ccc2ccc(C(N)=O)[nH+]c2c1 | N | 223.2 |
| COC(=O)c1ccc2ccc(C(N)=[OH+])nc2c1 | O | 215.6 |
| COC(=[OH+])c1ccc2ccc(C(N)=O)nc2c1 | O | 200.6 |

**CC(C)C1CCCC(S(C)(=O)=O)O1**

| ion formed | atom | proton affinity (kcal/mol) |
| --- | --- | --- |
| CC(C)C1CCCC(S(C)(=O)=[OH+])O1 | O | 200.1 |
| CC(C)C1CCCC(S(C)(=O)=O)[OH+]1 | O | 198.6 |

**Cc1cc(NC(N)[N+](=O)[O-])c2nnc3nccnc3c2c1**

| ion formed | atom | proton affinity (kcal/mol) |
| --- | --- | --- |
| Cc1cc(NC(N)[N+](=O)[O-])c2n[nH+]c3nccnc3c2c1 | N | 229.3 |
| Cc1cc(NC(N)[N+](=O)[O-])c2[nH+]nc3nccnc3c2c1 | N | 224.9 |
| Cc1cc(NC(N)[N+](=O)[O-])c2nnc3[nH+]ccnc3c2c1 | N | 218.2 |
| Cc1cc(NC(N)[N+](=O)[O-])c2nnc3ncc[nH+]c3c2c1 | N | 211.0 |
| Cc1cc([NH2+]C(N)[N+](=O)[O-])c2nnc3nccnc3c2c1 | N | 209.8 |

**CC(=O)Nc1cccc(O)n1**

| ion formed | atom | proton affinity (kcal/mol) |
| --- | --- | --- |
| CC(=[OH+])Nc1cccc(O)n1 | O | 209.5 |
| CC(=O)Nc1cccc([OH2+])n1 | O | 177.6 |

**COC(=O)c1nc(-c2ccccc2)co1**

| ion formed | atom | proton affinity (kcal/mol) |
| --- | --- | --- |
| COC(=O)c1[nH+]c(-c2ccccc2)co1 | N | 216.7 |
| COC(=[OH+])c1nc(-c2ccccc2)co1 | O | 203.1 |
| C[OH+]C(=O)c1nc(-c2ccccc2)co1 | O | 184.1 |